One bond to hydrogen stretched or pressed: computed positions (Å) and forces (meV/Å, ±9); atoms in the order of the SMILES, hydrogens last

molecule	bond	relaxed length (Å)	length (Å)	force on H, away from its neighbour (meV/Å)	energy above the relaxed shape (meV)
Cc1ccc(CC(=N)OCc2ccco2)cc1	C1–H20	1.091	1.310	-3884	523
CP(C)/C=C/C=C\C=C/C(C)(C)C	C5–H21	1.084	1.407	-4699	1026
N#CC[C@H](N=O)c1ccco1	C8–H15	1.076	1.184	-2910	174

Cc1ccc(CC(=N)OCc2ccco2)cc1

atom x y z Fx Fy Fz
C1 -1.395 -4.067 -3.332 -2752 -1691 500
C2 -1.410 -2.871 -2.422 -131 -180 -25
C3 -1.852 -1.630 -2.875 -16 -13 -54
C4 -1.892 -0.531 -2.025 1 36 -1
C5 -1.493 -0.641 -0.696 11 -14 0
C6 -1.493 0.555 0.208 -20 2 18
C7 -0.192 1.322 0.197 31 -6 -24
N8 0.884 1.045 -0.413 -18 9 17
O9 -0.312 2.420 0.970 -3 2 1
C10 0.873 3.224 1.111 -4 -4 1
C11 1.784 2.697 2.151 32 -30 -19
C12 2.850 1.857 2.121 -12 8 24
C13 3.285 1.709 3.476 10 -12 -33
C14 2.447 2.470 4.222 -25 6 -5
O15 1.525 3.081 3.436 -8 11 27
C16 -1.045 -1.882 -0.241 19 15 25
C17 -1.005 -2.979 -1.092 21 -19 8
H18 -0.536 -4.704 -3.130 -155 -133 51
H19 -1.360 -3.764 -4.376 -180 -111 32
H20 -2.472 -4.793 -3.163 3209 2124 -530
H21 -2.169 -1.521 -3.904 -3 -4 8
H22 -2.235 0.426 -2.400 2 -11 0
H23 -2.286 1.251 -0.068 -4 5 -1
H24 -1.686 0.263 1.242 4 2 -6
H25 0.760 0.191 -0.949 1 -2 -7
H26 1.386 3.278 0.155 3 -8 -1
H27 0.506 4.203 1.403 -9 16 5
H28 3.248 1.392 1.236 0 3 2
H29 4.105 1.119 3.843 7 0 3
H30 2.378 2.676 5.274 5 3 -1
H31 -0.724 -1.986 0.788 -3 -3 -17
H32 -0.652 -3.932 -0.718 -15 -1 -2

CP(C)/C=C/C=C\C=C/C(C)(C)C

atom x y z Fx Fy Fz
C1 -3.115 -1.030 4.720 -5 34 -2
P2 -2.748 -1.916 3.151 -7 -13 0
C3 -2.119 -3.486 3.877 44 4 -2
C4 -1.162 -1.143 2.742 -327 -23 -355
C5 -0.897 -0.662 1.514 -2782 -293 -2610
C6 0.375 -0.068 1.152 -254 16 -356
C7 0.715 0.417 -0.064 19 -1 2
C8 -0.150 0.450 -1.228 -48 -1 -43
C9 0.163 0.864 -2.470 61 22 32
C10 1.479 1.388 -3.012 12 -25 -22
C11 1.291 1.679 -4.502 -11 -22 -1
C12 1.887 2.692 -2.319 -21 -9 9
C13 2.591 0.342 -2.869 -10 33 28
H14 -3.959 -1.512 5.213 -2 -5 3
H15 -3.394 0.000 4.499 6 -17 5
H16 -2.261 -1.031 5.398 6 -2 15
H17 -1.341 -3.305 4.622 -19 -14 -11
H18 -1.713 -4.116 3.086 -11 13 15
H19 -2.943 -4.019 4.349 -15 -8 10
H20 -0.392 -1.081 3.510 32 30 -55
H21 -1.901 -0.754 0.532 3286 254 3351
H22 1.117 -0.027 1.941 -31 -26 47
H23 1.715 0.812 -0.169 -8 -2 7
H24 -1.166 0.105 -1.083 78 34 -16
H25 -0.640 0.812 -3.198 -20 -3 -21
H26 1.001 0.776 -5.041 5 15 11
H27 2.219 2.051 -4.937 10 11 -9
H28 0.516 2.431 -4.656 -3 3 -2
H29 2.067 2.553 -1.255 0 3 2
H30 1.106 3.445 -2.429 -2 0 -1
H31 2.801 3.081 -2.770 19 5 -4
H32 2.801 0.105 -1.828 -5 -1 -11
H33 3.510 0.714 -3.324 10 2 -2
H34 2.312 -0.584 -3.372 -6 -16 -10

N#CC[C@H](N=O)c1ccco1

atom x y z Fx Fy Fz
N1 -1.735 0.122 -2.842 -23 -34 -40
C2 -1.254 0.783 -2.026 28 40 50
C3 -0.664 1.605 -0.972 6 -31 1
C4 -0.746 0.888 0.372 24 -16 -6
N5 -0.280 1.767 1.521 -14 -27 8
O6 0.178 2.820 1.171 14 30 -11
C7 0.056 -0.356 0.438 -117 62 19
C8 -0.206 -1.616 0.866 -2402 -924 965
C9 1.008 -2.353 0.701 -31 -113 36
C10 1.910 -1.482 0.190 -3 32 -4
O11 1.351 -0.253 0.024 -1 -34 14
H12 0.375 1.817 -1.218 -2 -1 -2
H13 -1.190 2.556 -0.922 -11 24 -2
H14 -1.775 0.637 0.632 -11 -2 3
H15 -1.243 -2.009 1.280 2543 978 -1023
H16 1.181 -3.390 0.927 -1 25 -9
H17 2.939 -1.571 -0.103 2 -7 0